Relaxed molecules, calculated positions (Å). Atoms in the order of the SMILES, hydrogens last

## O/N=C(\Cl)Cc1ccccc1

| atom | x (Å) | y (Å) | z (Å) |
| --- | --- | --- | --- |
| O1 | -1.719 | -2.928 | 2.272 |
| N2 | -1.787 | -1.584 | 1.927 |
| C3 | -0.647 | -1.033 | 1.814 |
| Cl4 | 0.841 | -1.871 | 2.065 |
| C5 | -0.551 | 0.411 | 1.431 |
| C6 | 0.070 | 0.596 | 0.069 |
| C7 | -0.687 | 0.353 | -1.077 |
| C8 | -0.124 | 0.501 | -2.338 |
| C9 | 1.205 | 0.893 | -2.467 |
| C10 | 1.966 | 1.135 | -1.330 |
| C11 | 1.400 | 0.984 | -0.067 |
| H12 | -2.646 | -3.173 | 2.316 |
| H13 | -1.561 | 0.812 | 1.449 |
| H14 | 0.041 | 0.931 | 2.185 |
| H15 | -1.720 | 0.046 | -0.977 |
| H16 | -0.720 | 0.312 | -3.219 |
| H17 | 1.644 | 1.009 | -3.448 |
| H18 | 2.999 | 1.439 | -1.423 |
| H19 | 1.995 | 1.166 | 0.818 |

Bonds of each atom but hydrogen, with their lengths:
O1: N2 1.389, H12 0.960
N2: O1 1.389, C3 1.271
C3: N2 1.271, Cl4 1.726, C5 1.497
Cl4: C3 1.726
C5: C3 1.497, C6 1.508, H13 1.087, H14 1.091
C6: C5 1.508, C7 1.395, C11 1.392
C7: C6 1.395, C8 1.389, H15 1.082
C8: C7 1.389, C9 1.392, H16 1.080
C9: C8 1.392, C10 1.389, H17 1.081
C10: C9 1.389, C11 1.392, H18 1.081
C11: C6 1.392, C10 1.392, H19 1.082

## NC/C=C\C(=O)CCO

| atom | x (Å) | y (Å) | z (Å) |
| --- | --- | --- | --- |
| N1 | 1.159 | 1.056 | 1.096 |
| C2 | 1.379 | 1.739 | -0.176 |
| C3 | 0.754 | 1.070 | -1.362 |
| C4 | 0.265 | -0.168 | -1.465 |
| C5 | 0.316 | -1.236 | -0.423 |
| O6 | 1.371 | -1.599 | 0.060 |
| C7 | -1.005 | -1.835 | -0.016 |
| C8 | -1.924 | -0.772 | 0.593 |
| O9 | -1.393 | -0.204 | 1.764 |
| H10 | 1.729 | 0.221 | 1.149 |
| H11 | 1.441 | 1.662 | 1.853 |
| H12 | 0.932 | 2.732 | -0.097 |
| H13 | 2.440 | 1.901 | -0.401 |
| H14 | 0.676 | 1.708 | -2.236 |
| H15 | -0.236 | -0.449 | -2.385 |
| H16 | -1.491 | -2.252 | -0.902 |
| H17 | -0.815 | -2.630 | 0.701 |
| H18 | -2.867 | -1.239 | 0.869 |
| H19 | -2.141 | -0.004 | -0.158 |
| H20 | -0.590 | 0.296 | 1.535 |

Bonds of each atom but hydrogen, with their lengths:
N1: C2 1.460, H10 1.012, H11 1.010
C2: N1 1.460, C3 1.498, H12 1.092, H13 1.097
C3: C2 1.498, C4 1.335, H14 1.085
C4: C3 1.335, C5 1.493, H15 1.085
C5: C4 1.493, O6 1.216, C7 1.506
O6: C5 1.216
C7: C5 1.506, C8 1.531, H16 1.093, H17 1.087
C8: C7 1.531, O9 1.406, H18 1.088, H19 1.096
O9: C8 1.406, H20 0.973